# Computed conformers (isolated molecules, atoms numbered as in the SMILES, hydrogens last, machine-learned potential, ±0.004 eV)

## CC#CCOC(=O)/C=C\C(F)(F)F

conformer  shape                                                                    relative energy (eV)
1          C3-C4-O5-C6 180°; C4-O5-C6-O7 0°; O5-C6-C8-C9 -180°; C8-C9-C10-F11 -62°  0.000
2          C3-C4-O5-C6 80°; C4-O5-C6-O7 3°; O5-C6-C8-C9 -171°; C8-C9-C10-F11 174°   0.005
3          C3-C4-O5-C6 81°; C4-O5-C6-O7 2°; O5-C6-C8-C9 -163°; C8-C9-C10-F11 51°    0.007
4          C3-C4-O5-C6 178°; C4-O5-C6-O7 4°; O5-C6-C8-C9 37°; C8-C9-C10-F11 42°     0.010
5          C3-C4-O5-C6 177°; C4-O5-C6-O7 4°; O5-C6-C8-C9 36°; C8-C9-C10-F11 161°    0.011

## CC#CCOC(=O)/C=C/CC(C)=O

conformer  shape                                                                                            relative energy (eV)
1          C3-C4-O5-C6 -178°; C4-O5-C6-O7 -1°; O5-C6-C8-C9 -176°; C8-C9-C10-C11 -124°; C9-C10-C11-C12 180°  0.000
2          C3-C4-O5-C6 179°; C4-O5-C6-O7 0°; O5-C6-C8-C9 180°; C8-C9-C10-C11 -117°; C9-C10-C11-C12 61°      0.005
3          C3-C4-O5-C6 -177°; C4-O5-C6-O7 0°; O5-C6-C8-C9 -178°; C8-C9-C10-C11 119°; C9-C10-C11-C12 -64°    0.005
4          C3-C4-O5-C6 179°; C4-O5-C6-O7 0°; O5-C6-C8-C9 -2°; C8-C9-C10-C11 131°; C9-C10-C11-C12 -170°      0.006
5          C3-C4-O5-C6 -180°; C4-O5-C6-O7 0°; O5-C6-C8-C9 0°; C8-C9-C10-C11 -115°; C9-C10-C11-C12 87°       0.010

## CC#CCOC(=O)/C=C/CCO

conformer  shape                                                                                          relative energy (eV)
1          C3-C4-O5-C6 81°; C4-O5-C6-O7 2°; O5-C6-C8-C9 -180°; C8-C9-C10-C11 107°; C9-C10-C11-O12 -66°    0.000
2          C3-C4-O5-C6 -180°; C4-O5-C6-O7 1°; O5-C6-C8-C9 4°; C8-C9-C10-C11 109°; C9-C10-C11-O12 -66°     0.017
3          C3-C4-O5-C6 -180°; C4-O5-C6-O7 0°; O5-C6-C8-C9 179°; C8-C9-C10-C11 123°; C9-C10-C11-O12 64°    0.037
4          C3-C4-O5-C6 -180°; C4-O5-C6-O7 0°; O5-C6-C8-C9 -179°; C8-C9-C10-C11 -12°; C9-C10-C11-O12 -68°  0.041
5          C3-C4-O5-C6 -180°; C4-O5-C6-O7 0°; O5-C6-C8-C9 -180°; C8-C9-C10-C11 117°; C9-C10-C11-O12 175°  0.048